Calculated enthalpies of isomers (isolated molecules, 298.15 K, machine-learned potential, ±1 kJ/mol):

**C12H16N6Si**

isomer: relative enthalpy (kJ/mol)
- C=C(c1cnc(/N=N/c2ncccn2)[nH]1)[Si](C)(C)C: 0
- C=C(c1cnc(/N=N\c2ncccn2)[nH]1)[Si](C)(C)C: 30

**C7H8O**

- C#CCC(=O)/C=C/C: 0
- C#CCC(=O)/C=C\C: 8